# Tautomeric equilibria, computed (isolated molecules, 298.15 K, from a machine-learned potential, ±0.6 kcal/mol)

tautomer A: tautomer B, ΔH (A to B) (kcal/mol), ΔG (A to B) (kcal/mol), B at equilibrium (%)
CC(=O)Nc1ccc2c(C(C)=O)c[nH]c2c1: C=C(O)Nc1ccc2c(c1)N=CC2C(=C)O, 52.2, 53.1, <1
CC(=O)Nc1ccc2c(C(C)=O)c[nH]c2c1: CC(=O)c1c[nH]c2cc(N=C(C)O)ccc12, 11.4, 11.9, <1
CC(=O)Nc1ccc2c(C(C)=O)c[nH]c2c1: C=C(O)c1c[nH]c2cc(N=C(C)O)ccc12, 25.3, 26.4, <1
CC(=O)Nc1ccc2c(C(C)=O)c[nH]c2c1: C=C(O)C1C=Nc2cc(N=C(C)O)ccc21, 37.4, 38.4, <1
COCC(OC)C(=O)NCC(C)=O: COCC(OC)=C(O)NCC(C)=O, 26.2, 27.3, <1
COCC(OC)C(=O)NCC(C)=O: COCC(OC)=C(O)NC=C(C)O, 35.0, 36.5, <1
COCC(OC)C(=O)NCC(C)=O: C=C(O)CNC(O)=C(COC)OC, 37.0, 38.7, <1
COCC(OC)C(=O)NCC(C)=O: C=C(O)CNC(=O)C(COC)OC, 11.3, 13.1, <1
CC(=O)Oc1cc(N)cc(C(C)(C)C)c1: C=C(O)Oc1cc(N)cc(C(C)(C)C)c1, 24.0, 24.5, <1
O=[N+]([O-])C1CCN([N+](=O)[O-])CC1: O=[N+]([O-])N1CCC(=[N+]([O-])O)CC1, 10.7, 10.7, <1